Molecules relaxed and distorted, calculated positions (Å). Atoms in the order of the SMILES, hydrogens last

FNC(=S)Nc1ccc(F)cc1

Relaxed:
F1: at (2.205, 0.263, -3.157)
N2: at (1.610, -1.031, -3.034)
C3: at (1.019, -1.211, -1.768)
S4: at (0.894, -2.772, -1.260)
N5: at (0.582, -0.071, -1.223)
C6: at (-0.092, 0.150, -0.003)
C7: at (-0.877, -0.812, 0.627)
C8: at (-1.527, -0.497, 1.815)
C9: at (-1.392, 0.771, 2.346)
F10: at (-2.021, 1.069, 3.493)
C11: at (-0.631, 1.747, 1.728)
C12: at (0.023, 1.426, 0.549)
H13: at (2.382, -1.678, -3.142)
H14: at (0.868, 0.763, -1.715)
H15: at (-0.979, -1.794, 0.198)
H16: at (-2.137, -1.228, 2.324)
H17: at (-0.554, 2.730, 2.167)
H18: at (0.630, 2.173, 0.055)

155.7 kcal/mol higher:
F1: at (2.290, 0.327, -3.139)
N2: at (1.660, -1.056, -3.148)
C3: at (1.016, -1.264, -1.707)
S4: at (0.928, -2.777, -1.253)
N5: at (0.665, 0.134, -1.392)
C6: at (-0.112, 0.228, 0.142)
C7: at (-0.793, -0.935, 0.565)
C8: at (-1.470, -0.418, 1.888)
C9: at (-1.382, 0.736, 2.380)
F10: at (-2.011, 1.048, 3.377)
C11: at (-0.629, 1.707, 1.799)
C12: at (-0.008, 1.424, 0.400)
H13: at (2.403, -1.664, -3.070)
H14: at (0.890, 0.795, -1.970)
H15: at (-1.261, -1.898, 0.089)
H16: at (-2.148, -1.273, 2.248)
H17: at (-0.669, 2.765, 2.169)
H18: at (0.760, 2.244, 0.104)

COC(=O)[C@@H](CO)CP(C)C

Relaxed:
C1: at (2.938, 1.784, -2.081)
O2: at (2.318, 1.207, -0.924)
C3: at (1.039, 1.556, -0.743)
O4: at (0.453, 2.317, -1.481)
C5: at (0.427, 0.867, 0.451)
C6: at (-0.789, 1.650, 0.934)
O7: at (-1.852, 1.644, 0.004)
C8: at (0.100, -0.584, 0.068)
P9: at (-0.607, -1.572, 1.467)
C10: at (-2.403, -1.443, 1.105)
C11: at (-0.309, -3.246, 0.772)
H12: at (2.418, 1.468, -2.982)
H13: at (3.958, 1.418, -2.076)
H14: at (2.916, 2.869, -2.019)
H15: at (1.172, 0.853, 1.250)
H16: at (-0.489, 2.675, 1.173)
H17: at (-1.165, 1.194, 1.849)
H18: at (-1.509, 2.068, -0.790)
H19: at (-0.585, -0.602, -0.783)
H20: at (1.024, -1.082, -0.235)
H21: at (-2.624, -1.759, 0.085)
H22: at (-2.949, -2.080, 1.801)
H23: at (-2.745, -0.418, 1.227)
H24: at (-0.831, -3.985, 1.380)
H25: at (-0.662, -3.324, -0.258)
H26: at (0.756, -3.476, 0.802)

12.7 kcal/mol higher:
C1: at (2.929, 1.791, -2.076)
O2: at (2.306, 1.203, -0.964)
C3: at (1.064, 1.561, -0.711)
O4: at (0.474, 2.314, -1.494)
C5: at (0.404, 0.882, 0.466)
C6: at (-0.753, 1.647, 0.943)
O7: at (-1.887, 1.683, -0.002)
C8: at (0.131, -0.590, 0.055)
P9: at (-0.598, -1.594, 1.477)
C10: at (-2.394, -1.468, 1.135)
C11: at (-0.358, -3.241, 0.749)
H12: at (2.410, 1.469, -2.993)
H13: at (3.979, 1.413, -2.052)
H14: at (2.917, 2.870, -2.018)
H15: at (1.174, 0.822, 1.271)
H16: at (-0.480, 2.663, 1.189)
H17: at (-1.171, 1.187, 1.914)
H18: at (-1.493, 2.073, -0.815)
H19: at (-0.608, -0.605, -0.822)
H20: at (1.036, -1.106, -0.238)
H21: at (-2.583, -1.764, 0.085)
H22: at (-2.911, -2.097, 1.831)
H23: at (-2.757, -0.423, 1.213)
H24: at (-0.856, -3.993, 1.359)
H25: at (-0.664, -3.310, -0.242)
H26: at (0.788, -3.464, 0.815)